# Electron affinities of radicals (calculated, isolated molecules, 298.15 K, from a machine-learned potential, ±0.5 kcal/mol)

radical: anion, electron affinity (kcal/mol)
CN(C)c1cnc([NH])nc1: CN(C)c1cnc([NH-])nc1, 47.4
CN(C)c1cnc([O])nc1: CN(C)c1cnc([O-])nc1, 59.8
[CH2]S(=O)(=O)c1ncc(N(C)C)cn1: [CH2-]S(=O)(=O)c1ncc(N(C)C)cn1, 51.8